Bond lengths and angles, calculated (gas phase, atoms numbered as in the SMILES, hydrogens last)

**C=C[C@@H]1CN[C@](Oc2ccc3nn[nH]c3c2)([C@H](C)CNO)C1**

bond: length (Å)
C1=C2: 1.333
C2-C3: 1.494
C3-C4: 1.522
C4-N5: 1.459
N5-C6: 1.441
C6-O7: 1.463
O7-C8: 1.371
C8:C9: 1.418
C9:C10: 1.377
C10:C11: 1.401
C11:N12: 1.377
N12:N13: 1.289
N13:N14: 1.357
N14:C15: 1.358
C15:C16: 1.399
C6-C17: 1.534
C17-C18: 1.526
C17-C19: 1.536
C19-N20: 1.456
N20-O21: 1.445
C6-C22: 1.536
C22-C3: 1.535
C16:C8: 1.382
C15:C11: 1.396

angle: value (degrees)
C1-C2-C3: 126.0
C2-C3-C4: 116.7
C2-C3-C22: 113.6
C4-C3-C22: 101.3
C3-C4-N5: 102.3
C4-N5-C6: 111.2
N5-C6-O7: 110.5
N5-C6-C17: 113.2
N5-C6-C22: 104.4
O7-C6-C17: 102.5
O7-C6-C22: 111.1
C17-C6-C22: 115.3
C6-O7-C8: 117.9
O7-C8-C9: 120.0

**CC(=O)C[C@@H]1C(=O)N[C@@H]1CCO**

bond: length (Å)
C1-C2: 1.506
C2=O3: 1.212
C2-C4: 1.513
C4-C5: 1.510
C5-C6: 1.538
C6=O7: 1.205
C6-N8: 1.364
N8-C9: 1.468
C9-C10: 1.515
C10-C11: 1.513
C11-O12: 1.427
C9-C5: 1.557

angle: value (degrees)
C1-C2-O3: 122.1
C1-C2-C4: 116.3
O3-C2-C4: 121.6
C2-C4-C5: 113.4
C4-C5-C6: 114.7
C4-C5-C9: 120.3
C6-C5-C9: 85.4
C5-C6-O7: 134.9
C5-C6-N8: 91.6
O7-C6-N8: 133.5
C6-N8-C9: 95.6
N8-C9-C10: 115.0
N8-C9-C5: 87.0
C10-C9-C5: 118.5

**COP(=O)(OC)OC[Si](C)(C)C**

bond: length (Å)
C1-O2: 1.433
O2-P3: 1.571
P3=O4: 1.459
P3-O5: 1.573
O5-C6: 1.433
P3-O7: 1.570
O7-C8: 1.454
C8-Si9: 1.888
Si9-C10: 1.867
Si9-C11: 1.863
Si9-C12: 1.864

angle: value (degrees)
C1-O2-P3: 118.3
O2-P3-O4: 115.7
O2-P3-O5: 102.6
O2-P3-O7: 102.6
O4-P3-O5: 115.4
O4-P3-O7: 116.0
O5-P3-O7: 102.6
P3-O5-C6: 117.9
P3-O7-C8: 117.8
O7-C8-Si9: 107.9
C8-Si9-C10: 107.0
C8-Si9-C11: 108.5
C8-Si9-C12: 108.3
C10-Si9-C11: 111.1

**CP(C)/C=C/C(N)=O**

bond: length (Å)
C1-P2: 1.839
P2-C3: 1.839
P2-C4: 1.817
C4=C5: 1.335
C5-C6: 1.492
C6-N7: 1.361
C6=O8: 1.216

angle: value (degrees)
C1-P2-C3: 98.6
C1-P2-C4: 98.4
C3-P2-C4: 98.3
P2-C4-C5: 122.5
C4-C5-C6: 120.7
C5-C6-N7: 114.4
C5-C6-O8: 123.2
N7-C6-O8: 122.4

**CC(=O)CC[C@@H](O)[C@@H](N)O**

bond: length (Å)
C1-C2: 1.505
C2=O3: 1.217
C2-C4: 1.506
C4-C5: 1.526
C5-C6: 1.530
C6-O7: 1.418
C6-C8: 1.525
C8-N9: 1.434
C8-O10: 1.418

angle: value (degrees)
C1-C2-O3: 120.8
C1-C2-C4: 116.2
O3-C2-C4: 123.0
C2-C4-C5: 117.1
C4-C5-C6: 117.8
C5-C6-O7: 113.5
C5-C6-C8: 114.3
O7-C6-C8: 108.7
C6-C8-N9: 110.5
C6-C8-O10: 109.0
N9-C8-O10: 111.0